**Bond strengths (computed, gas phase, 298.15 K, ±2 kJ/mol)**

**CCCOc1cccc(N)c1**

bond: radicals formed, bond dissociation enthalpy (kJ/mol)
C-O: [CH2]CC + Nc1cccc([O])c1, 280
C-C: [CH2]C + [CH2]Oc1cccc(N)c1, 367
N-H: CCCOc1cccc([NH])c1 + [H], 378
C-C: [CH3] + [CH2]COc1cccc(N)c1, 380
C-H: CC[CH]Oc1cccc(N)c1 + [H], 404
C-H: C[CH]COc1cccc(N)c1 + [H], 419
C-H: [CH2]CCOc1cccc(N)c1 + [H], 425
C-O: CCC[O] + Nc1c[c]ccc1, 427
C-N: CCCOc1c[c]ccc1 + [NH2], 435
C-H: CCCOc1c[c]cc(N)c1 + [H], 470
C-H: CCCOc1[c]c(N)ccc1 + [H], 475
C-H: CCCOc1[c]ccc(N)c1 + [H], 475
C-H: CCCOc1cc[c]c(N)c1 + [H], 478

**CN(CC(C)(C)C)C(=O)CN**

C-C: CN([C]=O)CC(C)(C)C + [CH2]N, 329
C-C: [CH2]N(C)C(=O)CN + C[C](C)C, 330
C-H: CN(CC(C)(C)C)C(=O)[CH]N + [H], 339
C-N: [CH2]C(=O)N(C)CC(C)(C)C + [NH2], 347
C-C: C[C](C)CN(C)C(=O)CN + [CH3], 363
C-N: [CH3] + CC(C)(C)C[N]C(=O)CN, 364
C-N: C[N]CC(C)(C)C + NC[C]=O, 372
C-N: C[N]C(=O)CN + [CH2]C(C)(C)C, 376
C-H: [CH2]N(CC(C)(C)C)C(=O)CN + [H], 393
C-H: CN([CH]C(C)(C)C)C(=O)CN + [H], 404
N-H: CN(CC(C)(C)C)C(=O)C[NH] + [H], 417
C-H: [CH2]C(C)(C)CN(C)C(=O)CN + [H], 429

**CCCC(O)C(N)=O**

C-C: [CH2]CC + NC(=O)[CH]O, 319
C-H: CCC[C](O)C(N)=O + [H], 350
C-C: CCC[CH]O + N[C]=O, 358
C-C: [CH3] + [CH2]CC(O)C(N)=O, 372
C-C: [CH2]C + [CH2]C(O)C(N)=O, 375
C-O: CCC[CH]C(N)=O + [OH], 383
C-H: C[CH]CC(O)C(N)=O + [H], 414
C-H: CC[CH]C(O)C(N)=O + [H], 417
C-N: CCCC(O)[C]=O + [NH2], 422
C-H: [CH2]CCC(O)C(N)=O + [H], 425
O-H: CCCC([O])C(N)=O + [H], 444
N-H: CCCC(O)C([NH])=O + [H], 474

**CCc1cnncn1**

C-C: [CH3] + [CH2]c1cnncn1, 333
C-H: C[CH]c1cnncn1 + [H], 364
C-C: [CH2]C + [c]1cnncn1, 412
C-H: [CH2]Cc1cnncn1 + [H], 428
C-H: CCc1[c]nncn1 + [H], 453
C-H: CCc1cnn[c]n1 + [H], 459

**CC(Cl)c1cccs1**

C-Cl: C[CH]c1cccs1 + [Cl], 288
C-C: [CH3] + Cl[CH]c1cccs1, 314
C-H: C[C](Cl)c1cccs1 + [H], 346
C-H: [CH2]C(Cl)c1cccs1 + [H], 426
C-C: C[CH]Cl + [c]1cccs1, 437
C-H: CC(Cl)c1c[c]cs1 + [H], 484
C-H: CC(Cl)c1[c]ccs1 + [H], 484
C-H: CC(Cl)c1cc[c]s1 + [H], 492

**CN(C)C1CCCC(F)C1**

C-N: [CH3] + C[N]C1CCCC(F)C1, 321
C-N: C[N]C + FC1C[CH]CCC1, 323
C-H: [CH2]N(C)C1CCCC(F)C1 + [H], 382
C-H: CN(C)[C]1CCCC(F)C1 + [H], 384
C-H: CN(C)C1CCC[C](F)C1 + [H], 411
C-H: CN(C)C1C[CH]CC(F)C1 + [H], 414
C-H: CN(C)C1[CH]CCC(F)C1 + [H], 415
C-H: CN(C)C1[CH]C(F)CCC1 + [H], 418
C-H: CN(C)C1CC[CH]C(F)C1 + [H], 421
C-F: CN(C)C1C[CH]CCC1 + [F], 483